# Acidities, calculated (gas phase, 298.15 K, ±1.9 kJ/mol)

## N#CCC(N)CO

{"ion_formed": "N#CCC(N)C[O-]", "atom": "O", "deprotonation_enthalpy_kj_per_mol": 1511.0}
{"ion_formed": "N#C[CH-]C(N)CO", "atom": "C", "deprotonation_enthalpy_kj_per_mol": 1522.0}
{"ion_formed": "N#CCC([NH-])CO", "atom": "N", "deprotonation_enthalpy_kj_per_mol": 1554.2}

## N#CCCC(N)C#N

{"ion_formed": "N#C[CH-]CC(N)C#N", "atom": "C", "deprotonation_enthalpy_kj_per_mol": 1502.7}
{"ion_formed": "N#CCC[C-](N)C#N", "atom": "C", "deprotonation_enthalpy_kj_per_mol": 1520.4}
{"ion_formed": "N#CCCC([NH-])C#N", "atom": "N", "deprotonation_enthalpy_kj_per_mol": 1530.9}

## NC(=O)C(N)CBr

{"ion_formed": "[NH-]C(=O)C(N)CBr", "atom": "N", "deprotonation_enthalpy_kj_per_mol": 1470.3}
{"ion_formed": "[NH-]C(CBr)C(N)=O", "atom": "N", "deprotonation_enthalpy_kj_per_mol": 1558.4}

## NC(CBr)CCO

{"ion_formed": "NC(CBr)CC[O-]", "atom": "O", "deprotonation_enthalpy_kj_per_mol": 1528.3}

## NC(CC(=O)O)C(=O)O

{"ion_formed": "NC(CC(=O)O)C(=O)[O-]", "atom": "O", "deprotonation_enthalpy_kj_per_mol": 1343.4}
{"ion_formed": "NC([CH-]C(=O)O)C(=O)O", "atom": "C", "deprotonation_enthalpy_kj_per_mol": 1447.5}
{"ion_formed": "N[C-](CC(=O)O)C(=O)O", "atom": "C", "deprotonation_enthalpy_kj_per_mol": 1458.5}

## NC(CC=O)CC(=O)O

{"ion_formed": "NC(CC=O)CC(=O)[O-]", "atom": "O", "deprotonation_enthalpy_kj_per_mol": 1416.5}
{"ion_formed": "NC([CH-]C=O)CC(=O)O", "atom": "C", "deprotonation_enthalpy_kj_per_mol": 1445.3}
{"ion_formed": "NC([CH-]C(=O)O)CC=O", "atom": "C", "deprotonation_enthalpy_kj_per_mol": 1499.7}